Calculated proton affinities (gas phase, 298.15 K, ±2 kJ/mol):

**CN(C)CC(=O)c1cccc(C(C)(C)C)c1**

| ion formed | atom | proton affinity (kJ/mol) |
| --- | --- | --- |
| C[NH+](C)CC(=O)c1cccc(C(C)(C)C)c1 | N | 986 |

**CN(C)CC(=O)c1cccc(C(F)(F)F)c1**

| ion formed | atom | proton affinity (kJ/mol) |
| --- | --- | --- |
| C[NH+](C)CC(=O)c1cccc(C(F)(F)F)c1 | N | 961 |

**CN(C)CC(=O)c1cccc(C2CC2)c1**

| ion formed | atom | proton affinity (kJ/mol) |
| --- | --- | --- |
| C[NH+](C)CC(=O)c1cccc(C2CC2)c1 | N | 986 |
| CN(C)CC(=[OH+])c1cccc(C2CC2)c1 | O | 875 |

**CN(C)CC(=O)c1cccc(C=O)c1**

| ion formed | atom | proton affinity (kJ/mol) |
| --- | --- | --- |
| C[NH+](C)CC(=O)c1cccc(C=O)c1 | N | 970 |
| CN(C)CC(=O)c1cccc(C=[OH+])c1 | O | 841 |

**CN(C)CC(=O)c1cccc(CN)c1**

| ion formed | atom | proton affinity (kJ/mol) |
| --- | --- | --- |
| C[NH+](C)CC(=O)c1cccc(CN)c1 | N | 992 |
| CN(C)CC(=O)c1cccc(C[NH3+])c1 | N | 926 |

**CN(C)CC(=O)c1cccc(Cl)c1**

| ion formed | atom | proton affinity (kJ/mol) |
| --- | --- | --- |
| C[NH+](C)CC(=O)c1cccc(Cl)c1 | N | 967 |

**CN(C)CC(=O)c1cccc(F)c1**

| ion formed | atom | proton affinity (kJ/mol) |
| --- | --- | --- |
| C[NH+](C)CC(=O)c1cccc(F)c1 | N | 968 |

**CN(C)CC(=O)c1cccc(N)c1**

| ion formed | atom | proton affinity (kJ/mol) |
| --- | --- | --- |
| C[NH+](C)CC(=O)c1cccc(N)c1 | N | 990 |
| CN(C)CC(=O)c1cccc([NH3+])c1 | N | 882 |

**CN(C)CC(=O)c1cccc(O)c1**

| ion formed | atom | proton affinity (kJ/mol) |
| --- | --- | --- |
| C[NH+](C)CC(=O)c1cccc(O)c1 | N | 979 |
| CN(C)CC(=O)c1cccc([OH2+])c1 | O | 747 |

**CN(C)CC(=O)c1cccc(S)c1**

| ion formed | atom | proton affinity (kJ/mol) |
| --- | --- | --- |
| C[NH+](C)CC(=O)c1cccc(S)c1 | N | 975 |
| CN(C)CC(=O)c1cccc([SH2+])c1 | S | 794 |

**CN(C)CC(=O)c1cccc([N+](=O)[O-])c1**

| ion formed | atom | proton affinity (kJ/mol) |
| --- | --- | --- |
| C[NH+](C)CC(=O)c1cccc([N+](=O)[O-])c1 | N | 953 |

**CN(C)CC(=O)c1ccccc1**

| ion formed | atom | proton affinity (kJ/mol) |
| --- | --- | --- |
| C[NH+](C)CC(=O)c1ccccc1 | N | 979 |